# Conformers of CN[C@@]1(/C=C\c2ccccc2[N+](=O)[O-])OCC[C@H]1NCO (computed, isolated molecules, atoms numbered as in the SMILES, hydrogens last, machine-learned potential, ±0.1 kcal/mol)

conformer: shape | energy above the lowest (kcal/mol)
- 1: C1-N2-C3-C4 -62°; N2-C3-C4-C5 159°; C4-C5-C6-C7 94°; C10-C11-N12-O13 148°; C17-C18-N19-C20 -152° | 0.00
- 2: C1-N2-C3-C4 -169°; N2-C3-C4-C5 115°; C4-C5-C6-C7 123°; C10-C11-N12-O13 -34°; C17-C18-N19-C20 -111°; hydrogen bond N2-H···O14 2.28 Å; hydrogen bond N19-H···N2 2.15 Å | 0.32
- 3: C1-N2-C3-C4 -53°; N2-C3-C4-C5 135°; C4-C5-C6-C7 105°; C10-C11-N12-O13 -35°; C17-C18-N19-C20 -143° | 1.40
- 4: C1-N2-C3-C4 -173°; N2-C3-C4-C5 123°; C4-C5-C6-C7 118°; C10-C11-N12-O13 -29°; C17-C18-N19-C20 -172° | 2.05
- 5: C1-N2-C3-C4 -66°; N2-C3-C4-C5 128°; C4-C5-C6-C7 90°; C10-C11-N12-O13 147°; C17-C18-N19-C20 -73° | 2.20